# Computed bond strengths (isolated molecules, 298.15 K, from a machine-learned potential, ±2 kJ/mol)

## C=NC(=O)Cc1ccc(C#N)cc1

bond: radicals formed, bond dissociation enthalpy (kJ/mol)
C-C: C=NC(=O)Cc1cc[c]cc1 + [C]#N, 559
C-H: C=NC(=O)Cc1c[c]c(C#N)cc1 + [H], 479
C-H: C=NC(=O)Cc1[c]cc(C#N)cc1 + [H], 476
C-H: [CH]=NC(=O)Cc1ccc(C#N)cc1 + [H], 412
C-C: [CH2]C(=O)N=C + N#Cc1cc[c]cc1, 409
C-H: C=NC(=O)[CH]c1ccc(C#N)cc1 + [H], 350
C-N: C=[N] + N#Cc1ccc(C[C]=O)cc1, 311
C-C: C=N[C]=O + [CH2]c1ccc(C#N)cc1, 238

## CC(C)c1cscc1C(C)C

C-H: CC(C)c1[c]scc1C(C)C + [H], 489
C-C: C[CH]C + CC(C)c1[c]csc1, 429
C-H: [CH2]C(C)c1cscc1C(C)C + [H], 425
C-H: C[C](C)c1cscc1C(C)C + [H], 379
C-C: [CH3] + C[CH]c1cscc1C(C)C, 319

## Cc1ccc(C(O)C=CO)cc1

C-H: Cc1ccc(C(O)[C]=CO)cc1 + [H], 475
C-H: Cc1[c]cc(C(O)C=CO)cc1 + [H], 471
C-H: Cc1c[c]c(C(O)C=CO)cc1 + [H], 471
C-O: [CH]=CC(O)c1ccc(C)cc1 + [OH], 471
C-H: Cc1ccc(C(O)C=[C]O)cc1 + [H], 463
O-H: Cc1ccc(C([O])C=CO)cc1 + [H], 443
C-C: [CH3] + OC=CC(O)c1cc[c]cc1, 433
C-C: Cc1ccc([CH]O)cc1 + [CH]=CO, 376
C-H: [CH2]c1ccc(C(O)C=CO)cc1 + [H], 374
O-H: Cc1ccc(C(O)C=C[O])cc1 + [H], 358
C-C: Cc1cc[c]cc1 + O[CH]C=CO, 357
C-O: Cc1ccc([CH]C=CO)cc1 + [OH], 314
C-H: Cc1ccc([C](O)C=CO)cc1 + [H], 310

## C[Si](C)(C)c1cccc(NCc2ccccc2)c1

C-H: C[Si](C)(C)c1cccc(NCc2cc[c]cc2)c1 + [H], 472
C-H: C[Si](C)(C)c1cccc(NCc2[c]cccc2)c1 + [H], 472
C-H: C[Si](C)(C)c1cc[c]c(NCc2ccccc2)c1 + [H], 472
C-H: C[Si](C)(C)c1cccc(NCc2c[c]ccc2)c1 + [H], 470
C-H: C[Si](C)(C)c1[c]ccc(NCc2ccccc2)c1 + [H], 468
C-H: C[Si](C)(C)c1c[c]cc(NCc2ccccc2)c1 + [H], 468
C-H: C[Si](C)(C)c1[c]c(NCc2ccccc2)ccc1 + [H], 458
C-Si: C[Si](C)C + [c]1cccc(NCc2ccccc2)c1, 433
C-N: C[Si](C)(C)c1c[c]ccc1 + [NH]Cc1ccccc1, 424
C-H: [CH2][Si](C)(C)c1cccc(NCc2ccccc2)c1 + [H], 424
C-C: [CH2]Nc1cccc([Si](C)(C)C)c1 + [c]1ccccc1, 395
C-Si: [CH3] + C[Si](C)c1cccc(NCc2ccccc2)c1, 381
N-H: C[Si](C)(C)c1cccc([N]Cc2ccccc2)c1 + [H], 374
C-H: C[Si](C)(C)c1cccc(N[CH]c2ccccc2)c1 + [H], 337
C-N: C[Si](C)(C)c1cccc([NH])c1 + [CH2]c1ccccc1, 257

## Cc1cc(CN)oc1C#N

C-C: Cc1[c]oc(CN)c1 + [C]#N, 588
C-H: Cc1[c]c(CN)oc1C#N + [H], 503
C-C: [CH3] + N#Cc1[c]cc(CN)o1, 472
C-C: Cc1c[c]oc1C#N + [CH2]N, 441
N-H: Cc1cc(C[NH])oc1C#N + [H], 421
C-H: [CH2]c1cc(CN)oc1C#N + [H], 376
C-H: Cc1cc([CH]N)oc1C#N + [H], 332
C-N: [CH2]c1cc(C)c(C#N)o1 + [NH2], 292

## O=C(C=CCO)C1CC1

C-H: O=C(C=CCO)C1[CH]C1 + [H], 459
C-H: O=C([C]=CCO)C1CC1 + [H], 455
C-H: O=C(C=[C]CO)C1CC1 + [H], 443
O-H: [O]CC=CC(=O)C1CC1 + [H], 441
C-H: O=C(C=CCO)[C]1CC1 + [H], 440
C-C: [CH]=CC(=O)C1CC1 + [CH2]O, 410
C-C: O=[C]C1CC1 + [CH]=CCO, 406
C-C: O=[C]C=CCO + [CH]1CC1, 398
C-O: [CH2]C=CC(=O)C1CC1 + [OH], 318
C-H: O=C(C=C[CH]O)C1CC1 + [H], 317